# Electron affinities of radicals, computed (gas phase, 298.15 K, machine-learned potential, ±0.6 kcal/mol)

{"radical": "CO[C](O)C(=O)OC", "anion": "COC(=O)[C-](O)OC", "electron_affinity_kcal_per_mol": 22.3}
{"radical": "COC(=O)COC(=O)[C](O)C(C)C", "anion": "COC(=O)COC(=O)[C-](O)C(C)C", "electron_affinity_kcal_per_mol": 30.3}
{"radical": "COC(=O)COC(=O)[C](O)F", "anion": "COC(=O)COC(=O)[C-](O)F", "electron_affinity_kcal_per_mol": 34.6}
{"radical": "COC(=O)[C](O)OC(C)=O", "anion": "COC(=O)[C-](O)OC(C)=O", "electron_affinity_kcal_per_mol": 34.8}
{"radical": "COC(=O)[C](O)SC", "anion": "COC(=O)[C-](O)SC", "electron_affinity_kcal_per_mol": 35.6}
{"radical": "COC(=O)COC(=O)[C](O)NC(C)=O", "anion": "COC(=O)COC(=O)[C-](O)NC(C)=O", "electron_affinity_kcal_per_mol": 37.3}
{"radical": "COC(=O)COC(=O)[C](O)Cl", "anion": "COC(=O)COC(=O)[C-](O)Cl", "electron_affinity_kcal_per_mol": 37.7}
{"radical": "COC(=O)COC(=O)[C](O)CN", "anion": "COC(=O)COC(=O)[C-](O)CN", "electron_affinity_kcal_per_mol": 37.8}
{"radical": "COC(=O)[CH]OC(=O)C(O)C(C)C", "anion": "COC(=O)[CH-]OC(=O)C(O)C(C)C", "electron_affinity_kcal_per_mol": 46.2}
{"radical": "[CH2]C(=O)NC(O)C(=O)OCC(=O)OC", "anion": "[CH2-]C(=O)NC(O)C(=O)OCC(=O)OC", "electron_affinity_kcal_per_mol": 48.4}
{"radical": "COC(=O)COC(=O)[C](O)C(N)=O", "anion": "COC(=O)COC(=O)[C-](O)C(N)=O", "electron_affinity_kcal_per_mol": 49.0}
{"radical": "COC(=O)[CH]OC(=O)C(O)CN", "anion": "COC(=O)[CH-]OC(=O)C(O)CN", "electron_affinity_kcal_per_mol": 50.3}
{"radical": "COC(=O)[CH]OC(=O)C(O)C(=O)OC", "anion": "COC(=O)[CH-]OC(=O)C(O)C(=O)OC", "electron_affinity_kcal_per_mol": 50.6}
{"radical": "COC(=O)[CH]OC(=O)C(O)F", "anion": "COC(=O)[CH-]OC(=O)C(O)F", "electron_affinity_kcal_per_mol": 51.1}
{"radical": "COC(=O)[CH]OC(=O)C(O)C=O", "anion": "COC(=O)[CH-]OC(=O)C(O)C=O", "electron_affinity_kcal_per_mol": 51.9}
{"radical": "COC(=O)COC(=O)[C](O)C(F)(F)F", "anion": "COC(=O)COC(=O)[C-](O)C(F)(F)F", "electron_affinity_kcal_per_mol": 52.2}
{"radical": "COC(=O)COC(=O)[C](O)C(=O)OC", "anion": "COC(=O)COC(=O)[C-](O)C(=O)OC", "electron_affinity_kcal_per_mol": 52.2}
{"radical": "COC(=O)[CH]OC(=O)C(O)C(F)(F)F", "anion": "COC(=O)[CH-]OC(=O)C(O)C(F)(F)F", "electron_affinity_kcal_per_mol": 53.3}
{"radical": "COC(=O)[CH]OC(=O)C(O)Cl", "anion": "COC(=O)[CH-]OC(=O)C(O)Cl", "electron_affinity_kcal_per_mol": 53.3}
{"radical": "[CH2]C(=O)OC(O)C(=O)OC", "anion": "[CH2-]C(=O)OC(O)C(=O)OC", "electron_affinity_kcal_per_mol": 53.5}
{"radical": "COC(=O)COC(=O)[C](O)C=O", "anion": "COC(=O)COC(=O)[C-](O)C=O", "electron_affinity_kcal_per_mol": 55.9}
{"radical": "COC(=O)[CH]OC(=O)C(O)NC(C)=O", "anion": "COC(=O)[CH-]OC(=O)C(O)NC(C)=O", "electron_affinity_kcal_per_mol": 56.7}
{"radical": "COC(=O)COC(=O)C([O])C(C)C", "anion": "COC(=O)COC(=O)C([O-])C(C)C", "electron_affinity_kcal_per_mol": 56.9}
{"radical": "COC(=O)[CH]OC(=O)C(O)C(N)=O", "anion": "COC(=O)[CH-]OC(=O)C(O)C(N)=O", "electron_affinity_kcal_per_mol": 57.3}
{"radical": "COC(=O)COC(=O)C([O])CN", "anion": "COC(=O)COC(=O)C([O-])CN", "electron_affinity_kcal_per_mol": 59.2}
{"radical": "COC(=O)C([O])OC", "anion": "COC(=O)C([O-])OC", "electron_affinity_kcal_per_mol": 65.5}
{"radical": "COC(=O)COC(=O)C([O])C(=O)OC", "anion": "COC(=O)COC(=O)C([O-])C(=O)OC", "electron_affinity_kcal_per_mol": 66.0}
{"radical": "COC(=O)COC(=O)C([O])C=O", "anion": "COC(=O)COC(=O)C([O-])C=O", "electron_affinity_kcal_per_mol": 69.7}
{"radical": "COC(=O)COC(=O)C([O])NC(C)=O", "anion": "COC(=O)COC(=O)C([O-])NC(C)=O", "electron_affinity_kcal_per_mol": 71.5}
{"radical": "COC(=O)COC(=O)C([O])C(N)=O", "anion": "COC(=O)COC(=O)C([O-])C(N)=O", "electron_affinity_kcal_per_mol": 72.6}
{"radical": "COC(=O)COC(=O)C([O])F", "anion": "COC(=O)COC(=O)C([O-])F", "electron_affinity_kcal_per_mol": 76.1}
{"radical": "COC(=O)COC(=O)C(O)[N]C(C)=O", "anion": "COC(=O)COC(=O)C(O)[N-]C(C)=O", "electron_affinity_kcal_per_mol": 76.9}
{"radical": "COC(=O)COC(=O)C([O])C(F)(F)F", "anion": "COC(=O)COC(=O)C([O-])C(F)(F)F", "electron_affinity_kcal_per_mol": 78.0}
{"radical": "COC(=O)COC(=O)C(O)C([NH])=O", "anion": "COC(=O)COC(=O)C(O)C([NH-])=O", "electron_affinity_kcal_per_mol": 82.7}